## Isomers (calculated, gas phase, 298.15 K)

### C13H15F3 (±0.011 eV)

isomer: relative enthalpy (eV)
CC(C)(C)/C=C\c1ccc(C(F)(F)F)cc1: 0.248
CC(C)(C)/C=C/c1ccc(C(F)(F)F)cc1: 0.000

### C9H7N7O2 (±0.03 eV)

CNc1cnnc(C#N)c1C(=O)Nc1conn1: 3.347
O=C(Nc1ccc2nn[nH]c2c1)Nc1cnon1: 2.763
N#Cc1nc(C(N)=O)c(C#N)nc1NCC(N)=O: 0.000

### C16H25N (±0.03 eV)

C#C[C@]12CCC[C@]13CCCC[C@H]3CCCCN2: 2.380
C#CN1CC[C@H]2CC[C@@H]3CCCC[C@H]3C[C@H]2C1: 2.078
C=C(C)c1cc(N(C)C)cc(C(C)(C)C)c1C: 1.251
CC(C)(C)[C@]1(N)C[C@H]1CCCc1ccccc1: 0.988
c1cc(CCCC2CCCCCCC2)ccn1: 0.606
CC(C)(C)N1CCC(Cc2ccccc2)CC1: 0.385
CC(C)(C)C1CCN(Cc2ccccc2)CC1: 0.375
CC(C)(C)[C@H]1CCC[C@@H](Cc2ccccc2)N1: 0.000

### C9H8S (±0.02 eV)

C#Cc1ccc(C2CC2)s1: 1.012
C#Cc1cscc1C1CC1: 0.981
C#Cc1scc2c1CCC2: 0.137
C#CCc1ccc(S)cc1: 0.075
C#Cc1ccccc1SC: 0.058
C#Cc1ccc(SC)cc1: 0.000

### C10H18N4O3 (±0.012 eV)

O[C@H](OCCn1ncnn1)[C@@H]1CCCCOC1: 0.075
O[C@H](OCCn1ncnn1)[C@H]1CCCCOC1: 0.000

### C10H12N2O (±0.01 eV)

Nc1ccc(/C=C\C=N/CO)cc1: 0.308
Nc1ccc(/C=C\C=N\CO)cc1: 0.138
Nc1ccc(/C=C/C=N\CO)cc1: 0.094
Nc1ccc(/C=C/C=N/CO)cc1: 0.000